**Vibrations (calculated, gas phase, harmonic)**

**C/C=C\C=C\CN, C6H11N**

Harmonic vibrations (cm^-1): 55, 108, 129, 138, 189, 272, 298, 404, 443, 492, 610, 732, 832, 867, 930, 934, 973, 1013, 1030, 1060, 1062, 1136, 1165, 1187, 1256, 1286, 1322, 1337, 1412, 1420, 1452, 1491, 1499, 1511, 1655, 1669, 1715, 2990, 3036, 3054, 3091, 3133, 3147, 3151, 3161, 3169, 3502, 3592
Zero-point energy: 100.2 kcal/mol
Entropy at 298.15 K (vibrations below 60 cm^-1 counted as 60): 381.6 J/(mol K)
Rotational constants (GHz): 8.534, 0.928, 0.882

**C#C/C=C/c1cn[nH]c1C=C, C9H8N2**

Harmonic vibrations (cm^-1): 35, 74, 81, 93, 189, 215, 234, 298, 342, 457, 467, 506, 560, 592, 608, 653, 657, 685, 757, 803, 846, 874, 914, 957, 970, 1007, 1019, 1055, 1131, 1146, 1250, 1295, 1313, 1329, 1344, 1402, 1423, 1486, 1534, 1576, 1671, 1693, 2153, 3154, 3169, 3176, 3188, 3249, 3253, 3462, 3687
Zero-point energy: 91.5 kcal/mol
Entropy at 298.15 K (vibrations below 60 cm^-1 counted as 60): 428.9 J/(mol K)
Rotational constants (GHz): 2.136, 0.594, 0.464

**C#C/C=C\c1cn[nH]c1C=C, C9H8N2**

Harmonic vibrations (cm^-1): 27, 43, 115, 160, 176, 228, 252, 318, 342, 508, 519, 532, 588, 603, 617, 652, 686, 689, 742, 782, 788, 893, 915, 942, 974, 980, 1006, 1054, 1127, 1144, 1220, 1268, 1316, 1339, 1388, 1412, 1448, 1485, 1535, 1569, 1661, 1690, 2149, 3153, 3168, 3186, 3190, 3248, 3285, 3460, 3686
Zero-point energy: 91.9 kcal/mol
Entropy at 298.15 K (vibrations below 60 cm^-1 counted as 60): 419.3 J/(mol K)
Rotational constants (GHz): 2.464, 0.684, 0.536

**FC(F)c1cc2c([nH]1)CCO[C@H]2CCc1ccc[nH]1, C14H16F2N2O**

Harmonic vibrations (cm^-1): 22, 30, 40, 61, 85, 97, 109, 145, 158, 206, 223, 244, 315, 332, 345, 408, 420, 449, 480, 488, 506, 538, 554, 587, 631, 648, 669, 692, 698, 715, 722, 741, 801, 815, 825, 871, 876, 898, 901, 931, 952, 968, 1004, 1015, 1041, 1054, 1060, 1084, 1095, 1107, 1114, 1138, 1143, 1166, 1178, 1206, 1216, 1240, 1260, 1264, 1299, 1312, 1328, 1344, 1360, 1362, 1370, 1382, 1402, 1414, 1418, 1446, 1470, 1474, 1481, 1485, 1492, 1502, 1511, 1533, 1570, 1619, 1653, 2980, 2996, 3035, 3038, 3053, 3078, 3087, 3104, 3107, 3123, 3240, 3244, 3254, 3273, 3652, 3670
Zero-point energy: 179.8 kcal/mol
Entropy at 298.15 K (vibrations below 60 cm^-1 counted as 60): 550.6 J/(mol K)
Rotational constants (GHz): 0.838, 0.167, 0.155

**CC(=O)Nc1cnc(C#N)c(NC(C)=O)c1, C10H10N4O2**

Harmonic vibrations (cm^-1): 22, 29, 39, 52, 61, 80, 104, 116, 125, 200, 250, 273, 277, 315, 337, 394, 472, 489, 509, 536, 541, 568, 609, 617, 625, 634, 651, 666, 764, 769, 814, 920, 934, 952, 976, 1002, 1018, 1052, 1059, 1061, 1160, 1226, 1250, 1271, 1281, 1302, 1340, 1405, 1407, 1439, 1461, 1479, 1482, 1496, 1497, 1547, 1581, 1632, 1642, 1768, 1777, 2270, 3055, 3056, 3130, 3130, 3171, 3175, 3230, 3262, 3587, 3627
Zero-point energy: 123.0 kcal/mol
Entropy at 298.15 K (vibrations below 60 cm^-1 counted as 60): 540.9 J/(mol K)
Rotational constants (GHz): 0.864, 0.304, 0.226

**C=C[C@H](C)C[C@@H](C=C)c1ccc(C#N)cc1, C15H17N**

Harmonic vibrations (cm^-1): 29, 35, 50, 68, 84, 97, 121, 139, 191, 214, 232, 256, 272, 316, 329, 358, 393, 407, 417, 486, 504, 543, 560, 568, 650, 660, 695, 727, 757, 811, 834, 852, 855, 923, 938, 939, 955, 964, 976, 989, 997, 1014, 1024, 1039, 1054, 1100, 1119, 1143, 1149, 1191, 1199, 1221, 1229, 1244, 1274, 1306, 1319, 1323, 1328, 1334, 1352, 1377, 1382, 1411, 1444, 1462, 1463, 1487, 1503, 1508, 1546, 1611, 1658, 1689, 1692, 2280, 3020, 3030, 3035, 3051, 3069, 3103, 3120, 3122, 3137, 3140, 3146, 3182, 3186, 3207, 3208, 3231, 3237
Zero-point energy: 174.2 kcal/mol
Entropy at 298.15 K (vibrations below 60 cm^-1 counted as 60): 538.8 J/(mol K)
Rotational constants (GHz): 0.724, 0.319, 0.273